## Enthalpies of isomers of C9H10O3 (calculated, isolated molecules, 298.15 K, ±2 kJ/mol)

isomer	enthalpy above the lowest of these (kJ/mol)
C/C(=C/c1ccco1)CC(=O)O	55.0
COc1ccc(CC(=O)O)cc1	0.0